Bond lengths and angles, computed (isolated molecules, atoms numbered as in the SMILES, hydrogens last):

CC(C)(C)[C@H]1CCO[C@@H](/N=C\c2cncnn2)C1:

bond	length (Å)
C1-C2	1.530
C2-C3	1.529
C2-C4	1.530
C2-C5	1.548
C5-C6	1.530
C6-C7	1.519
C7-O8	1.416
O8-C9	1.412
C9-N10	1.438
N10=C11	1.271
C11-C12	1.482
C12:C13	1.403
C13:N14	1.320
N14:C15	1.339
C15:N16	1.329
N16:N17	1.331
C9-C18	1.525
C18-C5	1.530
N17:C12	1.334
C1-H19	1.092
C1-H20	1.089
C1-H21	1.091
C3-H22	1.090
C3-H23	1.090
C3-H24	1.091
C4-H25	1.092
C4-H26	1.091
C4-H27	1.089
C5-H28	1.099
C6-H29	1.091
C6-H30	1.092
C7-H31	1.088
C7-H32	1.099
C9-H33	1.098
C11-H34	1.089
C13-H35	1.083
C15-H36	1.080
C18-H37	1.092
C18-H38	1.087

angle	value (degrees)
C1-C2-C3	108.8
C1-C2-C4	107.9
C1-C2-C5	109.4
C3-C2-C4	108.8
C3-C2-C5	112.4
C4-C2-C5	109.4
C2-C5-C6	114.6
C2-C5-C18	113.8
C6-C5-C18	108.0
C5-C6-C7	110.4
C6-C7-O8	111.8
C7-O8-C9	110.4
O8-C9-N10	105.3
O8-C9-C18	110.8

CC(C)(C)[C@H]1CCO[C@H]2[C@@H](C(F)(F)F)CC[C@]21[C@@H](N)NO:

bond	length (Å)
C1-C2	1.535
C2-C3	1.531
C2-C4	1.536
C2-C5	1.562
C5-C6	1.539
C6-C7	1.519
C7-O8	1.416
O8-C9	1.414
C9-C10	1.521
C10-C11	1.508
C11-F12	1.333
C11-F13	1.341
C11-F14	1.347
C10-C15	1.523
C15-C16	1.531
C16-C17	1.564
C17-C18	1.549
C18-N19	1.448
C18-N20	1.468
N20-O21	1.440
C17-C5	1.582
C17-C9	1.565
C1-H22	1.092
C1-H23	1.089
C1-H24	1.091
C3-H25	1.086
C3-H26	1.092
C3-H27	1.087
C4-H28	1.088
C4-H29	1.093
C4-H30	1.091
C5-H31	1.096
C6-H32	1.091
C6-H33	1.087
C7-H34	1.095
C7-H35	1.089
C9-H36	1.093
C10-H37	1.089
C15-H38	1.089
C15-H39	1.088
C16-H40	1.090
C16-H41	1.082
C18-H42	1.095
N19-H43	1.012
N19-H44	1.014
N20-H45	1.015
O21-H46	0.959

angle	value (degrees)
C1-C2-C3	107.0
C1-C2-C4	105.5
C1-C2-C5	108.8
C3-C2-C4	109.8
C3-C2-C5	116.4
C4-C2-C5	108.8
C2-C5-C6	115.1
C2-C5-C17	121.4
C6-C5-C17	106.4
C5-C6-C7	112.3
C6-C7-O8	110.4
C7-O8-C9	111.6
O8-C9-C10	107.0
O8-C9-C17	110.3